Computed enthalpies of isomers (isolated molecules, 298.15 K)

C4H8N2OS (±0.8 kJ/mol):

| isomer | relative enthalpy (kJ/mol) |
| --- | --- |
| CC(=O)N/C=N/CS | 0 |
| CC(=O)N/C=N\CS | 7 |

C17H19N5OS (±4 kJ/mol):

| isomer | relative enthalpy (kJ/mol) |
| --- | --- |
| Cc1nsnc1[C@@H](N)NC(=O)CCNc1cccc2ccccc12 | 0 |
| O=C(N[C@H]1CCNc2ccccc21)N[C@@H]1CCc2ncncc2S1 | 7 |
| CS[C@@H](Nc1nnc2ccc3ccncc3c2n1)C(=O)CC(C)C | 128 |
| CC(=O)c1cc(CCCn2cccn2)sc1N(C)c1ccncn1 | 173 |
| N#Cc1cnc2ccc([C@@H](O)[C@@H]3C[C@@H]4NCN[C@H]4CCS3)cc2n1 | 176 |
| O=C(N[C@@H]1CSC[C@@H]1Cc1ccccn1)c1nnnc2c1CCC2 | 187 |
| N#Cc1cc2scnc2cc1/N=N/[C@@H]1CC[C@@H]2CCN[C@@]21CCO | 218 |
| O/N=C/[C@@H]1CCCc2ccc(/N=N/[C@H]3CCc4nnsc4C3)cc21 | 388 |

C12H21FS (±1 kJ/mol):

| isomer | relative enthalpy (kJ/mol) |
| --- | --- |
| CS[C@@H]1CCC[C@@H]2CC[C@@H](F)CC[C@@H]21 | 0 |
| CS[C@@H]1CCC[C@@H]2CC[C@H](F)CC[C@@H]21 | 1 |
| CS[C@@H]1CCC[C@@H]2CC[C@H](F)CC[C@H]21 | 1 |
| CS[C@@H]1CCC[C@@H]2CC[C@@H](F)CC[C@H]21 | 2 |

C8H17NO2 (±0.9 kJ/mol):

| isomer | relative enthalpy (kJ/mol) |
| --- | --- |
| COC/C=C/N(C)CCOC | 0 |
| COC/C=C\N(C)CCOC | 19 |

C13H20F3NO4 (±4 kJ/mol):

| isomer | relative enthalpy (kJ/mol) |
| --- | --- |
| OCC[C@@]12CCC[C@@]1(OC(F)(F)F)OCN[C@H]1CCO[C@H]12 | 0 |
| FC(F)(F)O[C@@]1(O[C@]23CNCC[C@H]2CCO3)CCCOC1 | 1 |
| CC(=O)[C@@H](C)O[C@H]1N[C@@]2(C)[C@@H](C[C@@H]1OC(F)(F)F)C[C@H]2O | 19 |

C13H12O3 (±1.1 kJ/mol):

| isomer | relative enthalpy (kJ/mol) |
| --- | --- |
| C=C/C=C(/C(=O)OC(C)=O)c1ccccc1 | 0 |
| C=C/C=C(\C(=O)OC(C)=O)c1ccccc1 | 5 |

C15H18N4O (±1.3 kJ/mol):

| isomer | relative enthalpy (kJ/mol) |
| --- | --- |
| CC(=O)Nc1cnc(C#C/C=C\[C@@H]2CCCNC2)cn1 | 0 |
| CC(=O)Nc1cnc(C#C/C=C/[C@@H]2CCCNC2)cn1 | 4 |

C9H13F (±0.8 kJ/mol):

| isomer | relative enthalpy (kJ/mol) |
| --- | --- |
| F/C=C(\C1CCC1)C1CC1 | 0 |
| F/C=C(/C1CCC1)C1CC1 | 3 |